Distorted molecules, calculated positions (Å), displacements from the relaxed shape (Å), forces (eV/Å, ±0.009) and work on the way back, half of force times distance (eV). Atoms in the order of the SMILES, hydrogens last

COC1=CCC[C@H]1c1ccc([N+](=O)[O-])cc1:

| atom | x (Å) | y (Å) | z (Å) | dx (Å) | dy (Å) | dz (Å) | Fx (eV/Å) | Fy (eV/Å) | Fz (eV/Å) | work (eV) |
| --- | --- | --- | --- | --- | --- | --- | --- | --- | --- | --- |
| C1 | 1.262 | 0.547 | 3.291 | 0.000 | 0.000 | 0.000 | -0.014 | -0.026 | -0.012 | 0.000 |
| O2 | 0.412 | 0.147 | 2.230 | 0.000 | 0.000 | 0.000 | -0.013 | 0.016 | -0.010 | 0.000 |
| C3 | -0.024 | 1.152 | 1.446 | 0.000 | 0.000 | 0.000 | 0.010 | -0.029 | 0.020 | 0.000 |
| C4 | 0.201 | 2.470 | 1.522 | 0.000 | 0.000 | 0.000 | -0.005 | -0.004 | 0.006 | 0.000 |
| C5 | -0.582 | 3.197 | 0.463 | 0.000 | 0.000 | 0.000 | -0.021 | -0.004 | 0.001 | 0.000 |
| C6 | -0.991 | 2.071 | -0.504 | 0.000 | 0.000 | 0.000 | 0.008 | -0.001 | -0.018 | 0.000 |
| C7 | -0.962 | 0.772 | 0.330 | 0.000 | 0.000 | 0.000 | -0.006 | 0.006 | 0.004 | 0.000 |
| C8 | -0.531 | -0.437 | -0.457 | 0.000 | 0.000 | 0.000 | 0.156 | 0.232 | 0.107 | 0.000 |
| C9 | -1.451 | -1.420 | -0.815 | 0.000 | 0.000 | 0.000 | 0.024 | -0.076 | -0.062 | 0.000 |
| C10 | -1.066 | -2.519 | -1.574 | 0.000 | 0.000 | 0.000 | 0.004 | 0.014 | 0.016 | 0.000 |
| C11 | 0.259 | -2.619 | -1.963 | 0.000 | 0.000 | 0.000 | -0.095 | 0.021 | 0.022 | 0.000 |
| N12 | 0.678 | -3.776 | -2.761 | 0.000 | 0.000 | 0.000 | 0.050 | -0.032 | -0.012 | 0.000 |
| O13 | 1.853 | -3.841 | -3.092 | 0.000 | 0.000 | 0.000 | -0.032 | 0.008 | 0.007 | 0.000 |
| O14 | -0.172 | -4.606 | -3.049 | 0.000 | 0.000 | 0.000 | 0.007 | 0.026 | 0.008 | 0.000 |
| C15 | 1.204 | -1.662 | -1.620 | 0.000 | 0.000 | 0.000 | 0.212 | 0.129 | 0.027 | 0.000 |
| C16 | 0.797 | -0.574 | -0.867 | 0.000 | 0.000 | 0.000 | 2.498 | 2.567 | 0.955 | 0.000 |
| H17 | 1.532 | -0.356 | 3.826 | 0.000 | 0.000 | 0.000 | 0.003 | 0.005 | -0.001 | 0.000 |
| H18 | 0.743 | 1.235 | 3.959 | 0.000 | 0.000 | 0.000 | -0.005 | 0.010 | 0.011 | 0.000 |
| H19 | 2.158 | 1.031 | 2.900 | 0.000 | 0.000 | 0.000 | 0.014 | 0.012 | -0.004 | 0.000 |
| H20 | 0.791 | 2.966 | 2.277 | 0.000 | 0.000 | 0.000 | 0.001 | 0.001 | 0.001 | 0.000 |
| H21 | -1.459 | 3.686 | 0.898 | 0.000 | 0.000 | 0.000 | 0.006 | -0.002 | -0.008 | 0.000 |
| H22 | -0.005 | 3.971 | -0.041 | 0.000 | 0.000 | 0.000 | 0.007 | 0.008 | -0.005 | 0.000 |
| H23 | -0.241 | 1.987 | -1.292 | 0.000 | 0.000 | 0.000 | -0.008 | -0.005 | 0.012 | 0.000 |
| H24 | -1.956 | 2.235 | -0.979 | 0.000 | 0.000 | 0.000 | 0.002 | 0.001 | 0.008 | 0.000 |
| H25 | -1.948 | 0.567 | 0.758 | 0.000 | 0.000 | 0.000 | 0.002 | 0.001 | -0.001 | 0.000 |
| H26 | -2.481 | -1.329 | -0.497 | 0.000 | 0.000 | 0.000 | 0.014 | 0.013 | 0.008 | 0.000 |
| H27 | -1.767 | -3.288 | -1.860 | 0.000 | 0.000 | 0.000 | -0.002 | 0.001 | 0.001 | 0.000 |
| H28 | 2.226 | -1.784 | -1.941 | 0.000 | 0.000 | 0.000 | -0.010 | -0.009 | -0.003 | 0.000 |
| H29 | 1.666 | 0.331 | -0.526 | 0.145 | 0.151 | 0.056 | -2.808 | -2.886 | -1.081 | 0.452 |

Sum of the work: 0.452 eV. Energy above the relaxed shape: 0.556 eV

FC(F)c1ncccc1S:

| atom | x (Å) | y (Å) | z (Å) | dx (Å) | dy (Å) | dz (Å) | Fx (eV/Å) | Fy (eV/Å) | Fz (eV/Å) | work (eV) |
| --- | --- | --- | --- | --- | --- | --- | --- | --- | --- | --- |
| F1 | 0.944 | 2.556 | 0.564 | -0.020 | -0.007 | -0.068 | -0.711 | 0.584 | 0.672 | 0.018 |
| C2 | 1.129 | 1.285 | 1.132 | -0.109 | -0.015 | 0.068 | 4.310 | 3.106 | -10.591 | 0.618 |
| F3 | 2.506 | 1.123 | 0.647 | -0.014 | 0.084 | -0.037 | -0.900 | -0.689 | 1.371 | 0.048 |
| C4 | 0.343 | 0.443 | 0.371 | 0.062 | 0.137 | -0.101 | -4.020 | -3.959 | 12.038 | 1.004 |
| N5 | -0.519 | -0.464 | 1.499 | -0.092 | -0.116 | 0.104 | 4.404 | 5.144 | -1.604 | 0.584 |
| C6 | -1.318 | -1.272 | 0.961 | -0.005 | -0.015 | -0.034 | -0.069 | 1.367 | 16.057 | 0.283 |
| C7 | -1.456 | -1.523 | -0.203 | 0.070 | 0.030 | 0.142 | -5.613 | -7.414 | -16.367 | 1.470 |
| C8 | -0.789 | -1.006 | -1.207 | 0.002 | -0.130 | 0.095 | 3.672 | 4.734 | -1.980 | 0.398 |
| C9 | 0.208 | 0.153 | -0.806 | 0.067 | 0.069 | 0.098 | -3.801 | -5.460 | -7.417 | 0.679 |
| S10 | 1.052 | 0.750 | -2.070 | 0.029 | -0.142 | 0.122 | 1.930 | 1.769 | -2.741 | 0.265 |
| H11 | 1.193 | 1.451 | 2.040 | 0.010 | 0.172 | -0.109 | -0.088 | 0.272 | 8.787 | 0.456 |
| H12 | -1.838 | -1.690 | 1.850 | 0.029 | 0.072 | 0.076 | -0.454 | -0.712 | -1.279 | 0.081 |
| H13 | -2.220 | -2.356 | -0.654 | 0.033 | -0.056 | -0.022 | 1.537 | 1.868 | 1.777 | 0.046 |
| H14 | -0.854 | -1.078 | -2.338 | 0.078 | 0.003 | 0.016 | -0.329 | -0.605 | 1.819 | -0.001 |
| H15 | 1.726 | 1.631 | -1.311 | -0.031 | -0.078 | 0.125 | 0.132 | -0.003 | -0.543 | 0.036 |

Sum of the work: 5.985 eV. Energy above the relaxed shape: 6.068 eV